Bond lengths and angles (computed, gas phase, atoms numbered as in the SMILES, hydrogens last)

CS[C@H](CCl)OC(C)=O

bond	length (Å)
C1-S2	1.801
S2-C3	1.802
C3-C4	1.511
C4-Cl5	1.780
C3-O6	1.428
O6-C7	1.356
C7-C8	1.497
C7=O9	1.202

angle	value (degrees)
C1-S2-C3	98.8
S2-C3-C4	108.0
S2-C3-O6	111.3
C4-C3-O6	107.8
C3-C4-Cl5	110.5
C3-O6-C7	116.9
O6-C7-C8	110.1
O6-C7-O9	124.0
C8-C7-O9	125.8

CS[C@H](CNC(C)=O)OC(C)=O

bond	length (Å)
C1-S2	1.805
S2-C3	1.808
C3-C4	1.522
C4-N5	1.441
N5-C6	1.363
C6-C7	1.508
C6=O8	1.218
C3-O9	1.432
O9-C10	1.350
C10-C11	1.498
C10=O12	1.203

angle	value (degrees)
C1-S2-C3	101.1
S2-C3-C4	110.8
S2-C3-O9	112.1
C4-C3-O9	104.9
C3-C4-N5	111.9
C4-N5-C6	120.3
N5-C6-C7	115.7
N5-C6-O8	122.1
C7-C6-O8	122.3
C3-O9-C10	116.3
O9-C10-C11	110.8
O9-C10-O12	123.5
C11-C10-O12	125.7

CS[C@H](CS(C)(=O)=O)OC(C)=O

bond	length (Å)
C1-S2	1.806
S2-C3	1.809
C3-C4	1.516
C4-S5	1.790
S5-C6	1.763
S5=O7	1.433
S5=O8	1.436
C3-O9	1.434
O9-C10	1.355
C10-C11	1.497
C10=O12	1.202

angle	value (degrees)
C1-S2-C3	100.0
S2-C3-C4	113.1
S2-C3-O9	111.4
C4-C3-O9	104.4
C3-C4-S5	113.7
C4-S5-C6	105.9
C4-S5-O7	106.3
C4-S5-O8	107.7
C6-S5-O7	107.5
C6-S5-O8	108.3
O7-S5-O8	120.1
C3-O9-C10	115.5
O9-C10-C11	110.7
O9-C10-O12	123.3

CS[C@H](Cc1ccc(C)cc1)OC(C)=O

bond	length (Å)
C1-S2	1.801
S2-C3	1.797
C3-C4	1.522
C4-C5	1.504
C5:C6	1.393
C6:C7	1.390
C7:C8	1.394
C8-C9	1.503
C8:C10	1.394
C10:C11	1.390
C3-O12	1.436
O12-C13	1.352
C13-C14	1.498
C13=O15	1.203
C11:C5	1.393

angle	value (degrees)
C1-S2-C3	99.2
S2-C3-C4	109.6
S2-C3-O12	110.7
C4-C3-O12	107.5
C3-C4-C5	111.2
C4-C5-C6	120.7
C4-C5-C11	121.0
C6-C5-C11	118.3
C5-C6-C7	120.8
C6-C7-C8	121.0
C7-C8-C9	121.0
C7-C8-C10	118.1
C9-C8-C10	121.0
C8-C10-C11	121.0

CSC[C@H](F)OC(C)=O

bond	length (Å)
C1-S2	1.803
S2-C3	1.799
C3-C4	1.510
C4-F5	1.370
C4-O6	1.404
O6-C7	1.360
C7-C8	1.495
C7=O9	1.201

angle	value (degrees)
C1-S2-C3	100.0
S2-C3-C4	113.3
C3-C4-F5	108.7
C3-C4-O6	110.2
F5-C4-O6	106.3
C4-O6-C7	117.0
O6-C7-C8	110.2
O6-C7-O9	123.9
C8-C7-O9	126.0

CSC[C@H](OC(C)=O)C(F)(F)F

bond	length (Å)
C1-S2	1.801
S2-C3	1.800
C3-C4	1.521
C4-O5	1.417
O5-C6	1.360
C6-C7	1.495
C6=O8	1.201
C4-C9	1.518
C9-F10	1.334
C9-F11	1.332
C9-F12	1.338

angle	value (degrees)
C1-S2-C3	100.2
S2-C3-C4	113.4
C3-C4-O5	109.9
C3-C4-C9	111.6
O5-C4-C9	106.5
C4-O5-C6	116.2
O5-C6-C7	110.2
O5-C6-O8	123.6
C7-C6-O8	126.2
C4-C9-F10	112.2
C4-C9-F11	111.4
C4-C9-F12	109.9
F10-C9-F11	107.7
F10-C9-F12	107.6